One bond to hydrogen stretched or pressed: calculated positions (Å) and forces (kcal/mol/Å, ±0.2); atoms in the order of the SMILES, hydrogens last

molecule                bond    relaxed length (Å)  length (Å)  force on H, away from its neighbour (kcal/mol/Å)  energy above the relaxed shape (kcal/mol)
C=CCCC=C=CC(C)(C)C      C5–H19  1.086               1.411       -103.7                                            23.0
CC(=O)N/C=C\OCc1ccncc1  C6–H20  1.080               0.951       155.0                                             8.8

**C=CCCC=C=CC(C)(C)C**

atom  x (Å)   y (Å)   z (Å)   Fx (kcal/mol/Å)  Fy (kcal/mol/Å)  Fz (kcal/mol/Å)
C1    -2.945  0.986   1.368   0.2              0.0              0.1
C2    -2.153  1.848   0.733   -0.5             -0.5             0.0
C3    -2.356  2.314   -0.674  -0.4             0.3              -0.1
C4    -1.155  2.004   -1.576  -8.4             -3.4             -3.8
C5    -0.931  0.527   -1.749  -61.6            -48.1            -31.5
C6    0.179   -0.091  -1.435  -11.6            -1.5             -4.7
C7    1.298   -0.691  -1.115  1.1              -1.0             0.3
C8    1.622   -1.290  0.237   -0.2             -0.1             0.6
C9    1.961   -2.770  0.041   0.3              -0.2             -0.4
C10   2.844   -0.566  0.803   0.7              0.5              0.1
C11   0.451   -1.154  1.201   0.3              0.5              -0.2
H12   -3.815  0.563   0.882   0.1              0.0              -0.1
H13   -2.745  0.679   2.384   0.0              0.1              -0.1
H14   -1.285  2.246   1.248   0.5              0.2              0.3
H15   -3.256  1.849   -1.085  0.7              0.0              -0.2
H16   -2.520  3.394   -0.680  0.2              0.0              0.0
H17   -1.328  2.459   -2.555  0.2              -0.2             0.4
H18   -0.254  2.460   -1.164  0.9              -1.8             0.3
H19   -2.001  -0.227  -2.276  78.5             55.4             38.9
H20   2.074   -0.776  -1.871  0.4              0.1              0.0
H21   2.790   -2.891  -0.659  -0.1             0.0              0.1
H22   2.251   -3.222  0.990   -0.2             0.2              -0.1
H23   1.102   -3.314  -0.352  -0.1             -0.1             0.0
H24   3.140   -1.007  1.756   -0.2             0.0              -0.1
H25   3.692   -0.637  0.120   -0.2             0.0              0.1
H26   2.626   0.490   0.965   0.0              -0.3             0.0
H27   -0.433  -1.663  0.818   -0.4             0.0              -0.1
H28   0.711   -1.590  2.166   0.1              -0.1             0.2
H29   0.189   -0.107  1.354   -0.1             -0.2             0.0

**CC(=O)N/C=C\OCc1ccncc1**

atom  x (Å)   y (Å)   z (Å)   Fx (kcal/mol/Å)  Fy (kcal/mol/Å)  Fz (kcal/mol/Å)
C1    -4.717  0.931   0.097   -0.3             0.4              -0.3
C2    -3.826  -0.123  0.701   -0.2             -0.5             0.6
O3    -4.178  -0.822  1.631   0.4              0.6              -0.8
N4    -2.583  -0.230  0.137   -0.1             -0.7             0.4
C5    -1.643  -1.157  0.578   -0.7             2.0              -1.4
C6    -0.442  -1.261  0.010   -105.0           98.1             -44.4
O7    -0.118  -0.445  -1.045  -1.1             2.5              -2.0
C8    1.207   -0.603  -1.514  -0.6             -0.4             0.0
C9    2.244   -0.025  -0.587  0.2              -0.2             0.0
C10   1.915   0.875   0.417   0.1              0.3              0.4
C11   2.935   1.390   1.212   -0.9             0.1              0.0
N12   4.223   1.076   1.072   0.7              0.0              0.2
C13   4.527   0.207   0.103   -0.9             -0.3             -0.5
C14   3.584   -0.367  -0.739  0.8              -0.1             0.3
H15   -5.683  0.484   -0.122  0.1              -0.1             -0.1
H16   -4.305  1.372   -0.809  -0.1             -0.1             0.3
H17   -4.874  1.715   0.835   0.1              0.0              0.1
H18   -2.338  0.352   -0.645  0.1              -0.1             0.1
H19   -1.949  -1.781  1.399   0.0              0.2              -0.2
H20   0.212   -1.886  0.302   107.1            -101.7           47.1
H21   1.416   -1.662  -1.693  0.3              -0.1             -0.1
H22   1.242   -0.089  -2.473  -0.1             -0.1             0.2
H23   0.888   1.165   0.585   0.3              0.0              0.0
H24   2.701   2.090   2.004   0.0              0.0              -0.1
H25   5.574   -0.047  0.001   0.1              0.1              0.1
H26   3.897   -1.073  -1.498  -0.2             0.1              0.0